Reaction energies, calculated (isolated molecules, 298.15 K, machine-learned potential, ±3 kJ/mol)

| reaction | type | ΔH (kJ/mol) | ΔG (kJ/mol) | log10 K |
| --- | --- | --- | --- | --- |
| CC(=O)Oc1cocc1Cc1ccccc1 + chlorine (ClCl) = CC(=O)Oc1coc(Cl)c1Cc1ccccc1 + hydrogen chloride (Cl) | chlorination of the aromatic ring | -114.5 | -112.4 | 19.7 |
| CC(=O)Oc1cocc1Cc1ccccc1 + methane (C) = ethane (CC) + O=COc1cocc1Cc1ccccc1 | exchange of groups with methane | 46.0 | 42.1 | -7.4 |
| C=CN1CCC(O)CC1=O + hydrogen bromide (Br) = O=C1CC(O)CCN1CCBr | addition of hydrogen bromide to the C=C bond | -57.9 | -13.3 | 2.3 |
| C=CN1CCC(O)CC1=O = C=CN1CC=CCC1=O + water (O) | loss of water | 40.1 | -9.0 | 1.6 |
| NC(=O)CO[SiH2]O + methane (C) = CCO[SiH2]O + formamide (NC=O) | exchange of groups with methane | 39.1 | 26.4 | -4.6 |
| NC(=O)CO[SiH2]O + water (O) = ammonia (N) + O=C(O)CO[SiH2]O | hydrolysis of the C(=O)-N bond | 8.4 | 9.9 | -1.7 |